Calculated enthalpies of homolysis (gas phase, 298.15 K, some bonds left out, machine-learned potential, ±0.02 eV)

C#Cc1ccc(C(=O)OC)o1:

bond,radicals formed,enthalpy of homolysis (eV)
C-C,[C]#C + COC(=O)c1cc[c]o1,6.337
C-C,C#Cc1cc[c]o1 + CO[C]=O,4.918
C-O,C#Cc1ccc([C]=O)o1 + C[O],4.336
C-O,C#Cc1ccc(C([O])=O)o1 + [CH3],3.860
C-H,[C]#Cc1ccc(C(=O)OC)o1 + [H],5.502
C-H,C#Cc1[c]cc(C(=O)OC)o1 + [H],5.239
C-H,C#Cc1c[c]c(C(=O)OC)o1 + [H],5.251
C-H,C#Cc1ccc(C(=O)O[CH2])o1 + [H],4.307

O=C(CF)OCc1ccc(F)cc1:

bond,radicals formed,enthalpy of homolysis (eV)
C-C,O=[C]OCc1ccc(F)cc1 + [CH2]F,3.936
C-F,[CH2]C(=O)OCc1ccc(F)cc1 + [F],4.525
C-O,O=[C]CF + [O]Cc1ccc(F)cc1,4.331
C-O,[O]C(=O)CF + [CH2]c1ccc(F)cc1,3.415
C-C,[CH2]OC(=O)CF + Fc1cc[c]cc1,4.477
C-F,O=C(CF)OCc1cc[c]cc1 + [F],5.492
C-H,O=C([CH]F)OCc1ccc(F)cc1 + [H],4.056
C-H,O=C(CF)O[CH]c1ccc(F)cc1 + [H],3.787
C-H,O=C(CF)OCc1[c]cc(F)cc1 + [H],4.906
C-H,O=C(CF)OCc1c[c]c(F)cc1 + [H],5.004

COc1ccc(C(N)=O)o1:

bond,radicals formed,enthalpy of homolysis (eV)
C-O,[CH3] + NC(=O)c1ccc([O])o1,1.967
C-O,C[O] + NC(=O)c1cc[c]o1,4.764
C-C,COc1cc[c]o1 + N[C]=O,4.853
C-N,COc1ccc([C]=O)o1 + [NH2],4.310
C-H,[CH2]Oc1ccc(C(N)=O)o1 + [H],4.312
C-H,COc1[c]cc(C(N)=O)o1 + [H],5.246
C-H,COc1c[c]c(C(N)=O)o1 + [H],5.245
N-H,COc1ccc(C([NH])=O)o1 + [H],4.866

Oc1cccc2cc(C3CC3)[nH]c12:

bond,radicals formed,enthalpy of homolysis (eV)
C-O,[OH] + [c]1cccc2cc(C3CC3)[nH]c12,4.854
C-C,Oc1cccc2c[c][nH]c12 + [CH]1CC1,5.213
O-H,[O]c1cccc2cc(C3CC3)[nH]c12 + [H],3.459
C-H,Oc1[c]ccc2cc(C3CC3)[nH]c12 + [H],4.933
C-H,Oc1c[c]cc2cc(C3CC3)[nH]c12 + [H],4.897
C-H,Oc1cc[c]c2cc(C3CC3)[nH]c12 + [H],4.940
C-H,Oc1cccc2[c]c(C3CC3)[nH]c12 + [H],5.195
C-H,Oc1cccc2cc([C]3CC3)[nH]c12 + [H],4.158
C-H,Oc1cccc2cc(C3[CH]C3)[nH]c12 + [H],4.712
N-H,Oc1cccc2c1[N]C(C1CC1)=C2 + [H],3.715

C=NOC(=O)CCOC:

bond,radicals formed,enthalpy of homolysis (eV)
N-O,C=[N] + COCCC([O])=O,2.145
C-O,C=N[O] + COCC[C]=O,3.129
C-C,C=NO[C]=O + [CH2]COC,3.985
C-C,[CH2]C(=O)ON=C + [CH2]OC,3.603
C-O,[CH2]CC(=O)ON=C + C[O],3.716
C-O,C=NOC(=O)CC[O] + [CH3],3.632
C-H,[CH]=NOC(=O)CCOC + [H],4.538
C-H,C=NOC(=O)[CH]COC + [H],4.127
C-H,C=NOC(=O)C[CH]OC + [H],4.144
C-H,[CH2]OCCC(=O)ON=C + [H],4.176

Cc1cc2cccc(C(F)(F)F)c2[nH]1:

bond,radicals formed,enthalpy of homolysis (eV)
C-C,[CH3] + FC(F)(F)c1cccc2c[c][nH]c12,4.834
C-C,Cc1cc2ccc[c]c2[nH]1 + F[C](F)F,4.869
C-F,Cc1cc2cccc([C](F)F)c2[nH]1 + [F],5.152
C-H,[CH2]c1cc2cccc(C(F)(F)F)c2[nH]1 + [H],3.764
C-H,Cc1[c]c2cccc(C(F)(F)F)c2[nH]1 + [H],5.214
C-H,Cc1cc2[c]ccc(C(F)(F)F)c2[nH]1 + [H],4.911
C-H,Cc1cc2c[c]cc(C(F)(F)F)c2[nH]1 + [H],4.927
C-H,Cc1cc2cc[c]c(C(F)(F)F)c2[nH]1 + [H],4.949

N#Cc1ccc(C2NC(=O)C2C(=O)O)cc1:

bond,radicals formed,enthalpy of homolysis (eV)
C-C,[C]#N + O=C(O)C1C(=O)NC1c1cc[c]cc1,5.784
C-C,N#Cc1cc[c]cc1 + O=C(O)C1[CH]NC1=O,4.493
C-C,N#Cc1ccc(C2[CH]C(=O)N2)cc1 + O=[C]O,3.987
C-O,N#Cc1ccc(C2NC(=O)C2[C]=O)cc1 + [OH],4.779
C-H,N#Cc1[c]cc(C2NC(=O)C2C(=O)O)cc1 + [H],4.975
C-H,N#Cc1c[c]c(C2NC(=O)C2C(=O)O)cc1 + [H],4.937
C-H,N#Cc1ccc([C]2NC(=O)C2C(=O)O)cc1 + [H],3.734
N-H,N#Cc1ccc(C2[N]C(=O)C2C(=O)O)cc1 + [H],4.741
C-H,N#Cc1ccc(C2NC(=O)[C]2C(=O)O)cc1 + [H],4.262
O-H,N#Cc1ccc(C2NC(=O)C2C([O])=O)cc1 + [H],4.829

C=CCOC(=O)CC1CC1:

bond,radicals formed,enthalpy of homolysis (eV)
C-C,[CH]=C + [CH2]OC(=O)CC1CC1,4.308
C-O,[CH2]C=C + [O]C(=O)CC1CC1,3.194
C-O,C=CC[O] + O=[C]CC1CC1,4.335
C-C,C=CCO[C]=O + [CH2]C1CC1,3.919
C-C,[CH2]C(=O)OCC=C + [CH]1CC1,4.108
C-H,[CH]=CCOC(=O)CC1CC1 + [H],4.825
C-H,C=[C]COC(=O)CC1CC1 + [H],4.754
C-H,C=C[CH]OC(=O)CC1CC1 + [H],3.605
C-H,C=CCOC(=O)[CH]C1CC1 + [H],3.924
C-H,C=CCOC(=O)C[C]1CC1 + [H],4.626
C-H,C=CCOC(=O)CC1[CH]C1 + [H],4.719